# Molecules in contact (calculated, isolated molecules, best geometry found, against the relaxed molecules far apart, ±0.1 kcal/mol)

{"pair": "OCC([SiH3])CO with C=C", "energy_gained_on_contact_kcal_per_mol": 3.5}
{"pair": "O/C=C/O with c1ccsc1", "energy_gained_on_contact_kcal_per_mol": 4.6}